# Conformers of O=S(=O)(CN[C@]12CCCC[C@H]1COC2)c1cccc2[nH]ncc12, computed (gas phase, atoms numbered as in the SMILES, hydrogens last, ±0.1 kcal/mol)

conformer: shape, energy above the lowest (kcal/mol)
- 1: O1-S2-C4-N5 54°; S2-C4-N5-C6 154°; C4-N5-C6-C7 -71°; O1-S2-C15-C16 -7°; N5 on C6 axial; C14 on C6 equatorial; C12 on C11 axial, 0.00
- 2: O1-S2-C4-N5 176°; S2-C4-N5-C6 -151°; C4-N5-C6-C7 -174°; O1-S2-C15-C16 144°; N5 on C6 axial; C14 on C6 equatorial; C12 on C11 axial, 0.11
- 3: O1-S2-C4-N5 54°; S2-C4-N5-C6 141°; C4-N5-C6-C7 -62°; O1-S2-C15-C16 154°; N5 on C6 equatorial; C14 on C6 axial; C12 on C11 equatorial, 1.05
- 4: O1-S2-C4-N5 -55°; S2-C4-N5-C6 -68°; C4-N5-C6-C7 92°; O1-S2-C15-C16 -16°; N5 on C6 equatorial; C14 on C6 axial; C12 on C11 equatorial, 2.64
- 5: O1-S2-C4-N5 -173°; S2-C4-N5-C6 -94°; C4-N5-C6-C7 -43°; O1-S2-C15-C16 -50°; N5 on C6 axial; C14 on C6 equatorial; C12 on C11 axial, 2.67